**Calculated bond dissociation enthalpy by substituent (isolated molecules, 298.15 K, from a machine-learned potential, ±2 kJ/mol)**

substituent: molecule; product; bond dissociation enthalpy (kJ/mol)
cyclopropyl: C#Cc1cc2cccc(C3CC3)c2[nH]1; C#Cc1[c]c2cccc(C3CC3)c2[nH]1 + [H]; 504
isopropyl: C#Cc1cc2cccc(C(C)C)c2[nH]1; C#Cc1[c]c2cccc(C(C)C)c2[nH]1 + [H]; 504
phenyl: C#Cc1cc2cccc(-c3ccccc3)c2[nH]1; C#Cc1[c]c2cccc(-c3ccccc3)c2[nH]1 + [H]; 504
methoxy: C#Cc1cc2cccc(OC)c2[nH]1; C#Cc1[c]c2cccc(OC)c2[nH]1 + [H]; 504
acetyl: C#Cc1cc2cccc(C(C)=O)c2[nH]1; C#Cc1[c]c2cccc(C(C)=O)c2[nH]1 + [H]; 505
methylsulfonyl: C#Cc1cc2cccc(S(C)(=O)=O)c2[nH]1; C#Cc1[c]c2cccc(S(C)(=O)=O)c2[nH]1 + [H]; 506
cyano: C#Cc1cc2cccc(C#N)c2[nH]1; C#Cc1[c]c2cccc(C#N)c2[nH]1 + [H]; 506
nitro: C#Cc1cc2cccc([N+](=O)[O-])c2[nH]1; C#Cc1[c]c2cccc([N+](=O)[O-])c2[nH]1 + [H]; 507